Reaction energies (calculated, isolated molecules, 298.15 K, machine-learned potential, ±0.03 eV):

reaction: type | ΔH (eV) | Gibbs energy of reaction (eV) | log10 K
CS(=O)(=O)CCC(F)Cl + hydrogen chloride, Cl → CS(=O)(=O)CCCF + chlorine, ClCl: reverse of the chlorination of a saturated carbon | 1.346 | 1.306 | -22.1
CS(=O)(=O)C(Cl)CCF + hydrogen chloride, Cl → CS(=O)(=O)CCCF + chlorine, ClCl: reverse of the chlorination of a saturated carbon | 1.157 | 1.118 | -18.9
ethanol, CCO + CCS(C)(=O)=O → CS(=O)(=O)CCCO + methane, C: reverse of the exchange of groups with methane | -0.198 | -0.062 | 1.0
CS(=O)(=O)CCC=O + hydrogen, [H][H] → CS(=O)(=O)CCCO: reverse of the loss of hydrogen from the alcohol | -0.801 | -0.377 | 6.4
CCB(O)O + CCS(C)=O → CS(=O)CCCB(O)O + methane, C: reverse of the exchange of groups with methane | -0.353 | -0.186 | 3.2
O=S(CCl)CCCB(O)O + hydrogen chloride, Cl → CS(=O)CCCB(O)O + chlorine, ClCl: reverse of the chlorination of a saturated carbon | 1.014 | 0.995 | -16.8
CCCBr + dimethyl sulfoxide, CS(C)=O → CS(=O)CCCBr + methane, C: reverse of the exchange of groups with methane | -0.156 | -0.056 | 0.9
C=CCS(C)=O + hydrogen bromide, Br → CS(=O)CCCBr: reverse of the loss of hydrogen bromide | -0.754 | -0.279 | 4.7